## Geometry and vibrations of C1CC[C@H]2CC[C@@H]2CNC1, C9H17N, calculated (isolated molecules, Å, at the energy minimum)

Harmonic vibrations (cm^-1): 66, 86, 180, 226, 272, 297, 338, 352, 410, 443, 464, 486, 619, 717, 759, 778, 825, 856, 881, 903, 934, 941, 956, 1017, 1023, 1028, 1061, 1099, 1123, 1142, 1151, 1161, 1188, 1193, 1222, 1252, 1254, 1260, 1264, 1288, 1291, 1318, 1325, 1344, 1369, 1383, 1385, 1398, 1416, 1430, 1480, 1484, 1487, 1491, 1493, 1500, 1508, 1512, 2921, 2953, 3005, 3010, 3013, 3030, 3043, 3049, 3051, 3052, 3056, 3061, 3071, 3082, 3108, 3119, 3555
Zero-point energy: 157.7 kcal/mol
Entropy at 298.15 K (vibrations below 60 cm^-1 counted as 60): 395.5 J/(mol K)
Rotational constants (GHz): 1.861, 1.200, 0.787

27
C9H17N
C -0.79 -1.00 -0.20
C -0.68 -0.00 0.98
H 2.29 -0.00 -0.07
H 1.08 -2.00 0.08
H 0.42 1.60 -1.78
H 1.93 2.39 -1.37
C 1.95 0.27 -1.08
H -1.42 1.73 -0.02
H -1.36 -0.55 -1.01
C -0.66 1.49 0.74
H 0.57 3.16 0.30
N 1.18 -0.82 -1.69
H -0.98 1.98 1.66
C -1.98 -0.62 1.54
H -2.54 -2.38 0.22
H 1.81 -1.40 -2.23
C 0.45 -1.66 -0.77
H -2.07 -0.74 2.62
C 0.68 2.08 0.32
C -1.70 -1.87 0.69
H 2.85 0.39 -1.69
H 0.16 -0.30 1.62
H -1.11 -2.60 1.24
H 0.14 -2.56 -1.31
H -2.85 -0.08 1.17
H 1.42 1.86 1.09
C 1.22 1.63 -1.04